Bonds broken and formed, computed (gas phase, 298.15 K, bond dissociation enthalpies in kJ/mol, ±2 kJ/mol)

C#CC=NC(C)=O + OO (hydrogen peroxide) -> CC(=O)N=CO + C#CO (hydroxyacetylene): ΔH -260 kJ/mol
  broken: C-C in C#CC=NC(C)=O 518, O-O in OO (hydrogen peroxide) 210
  formed: C-O in CC(=O)N=CO 476, C-O in C#CO (hydroxyacetylene) 512

CC(=O)NCCCNC(C)=O + F (hydrogen fluoride) -> CC(=O)NCCF + CNC(C)=O (N-methylacetamide): ΔH 72 kJ/mol
  broken: C-C in CC(=O)NCCCNC(C)=O 372, F-H in F (hydrogen fluoride) 570
  formed: C-F in CC(=O)NCCF 478, C-H in CNC(C)=O (N-methylacetamide) 392

Brc1cncc(Cc2ccccc2)c1 + N (ammonia) -> NBr + c1ccc(Cc2cccnc2)cc1 (3-benzylpyridine): ΔH 101 kJ/mol
  broken: Br-C in Brc1cncc(Cc2ccccc2)c1 342, N-H in N (ammonia) 449
  formed: Br-N in NBr 218, C-H in c1ccc(Cc2cccnc2)cc1 (3-benzylpyridine) 472

CC(C)(C)c1cccc(OCS)c1 + ClCl (chlorine) -> Cl (hydrogen chloride) + CC(C)(C)c1cccc(OCS)c1Cl: ΔH -97 kJ/mol
  broken: H-C in CC(C)(C)c1cccc(OCS)c1 462, Cl-Cl in ClCl (chlorine) 242
  formed: H-Cl in Cl (hydrogen chloride) 431, C-Cl in CC(C)(C)c1cccc(OCS)c1Cl 370